Vibrations, computed (isolated molecules, harmonic)

C#Cc1cn(/C=N/O)nn1, C5H4N4O

Vibrational wavenumbers, cm⁻¹: 85, 102, 124, 188, 193, 358, 387, 388, 444, 470, 535, 603, 629, 657, 682, 718, 826, 870, 935, 1014, 1024, 1051, 1149, 1234, 1265, 1287, 1345, 1440, 1516, 1574, 1712, 2189, 3203, 3306, 3463, 3843
Zero-point energy: 244.1 kJ/mol
Entropy at 298.15 K (vibrations below 60 cm^-1 counted as 60): 389.1 J/(mol K)
Rotational constants (GHz): 4.620, 0.651, 0.571

CC(=O)OCC(=O)/C=C\CCO, C8H12O4

Vibrational wavenumbers, cm⁻¹: 32, 44, 60, 84, 103, 124, 143, 173, 232, 279, 309, 342, 365, 423, 474, 505, 510, 594, 605, 661, 747, 756, 857, 865, 882, 946, 1001, 1010, 1011, 1041, 1071, 1090, 1107, 1118, 1157, 1205, 1271, 1274, 1277, 1303, 1357, 1385, 1395, 1412, 1447, 1462, 1464, 1482, 1488, 1494, 1529, 1676, 1750, 1812, 3012, 3052, 3064, 3068, 3070, 3112, 3121, 3145, 3148, 3170, 3184, 3738
Zero-point energy: 514.9 kJ/mol
Entropy at 298.15 K (vibrations below 60 cm^-1 counted as 60): 479.3 J/(mol K)
Rotational constants (GHz): 1.860, 0.462, 0.435

ONc1cccnc1, C5H6N2O

Vibrational wavenumbers, cm⁻¹: 77, 194, 258, 348, 414, 436, 499, 606, 636, 721, 769, 818, 902, 925, 950, 995, 1030, 1047, 1064, 1133, 1211, 1257, 1304, 1360, 1391, 1441, 1499, 1523, 1633, 1641, 3147, 3183, 3205, 3228, 3522, 3827
Zero-point energy: 288.3 kJ/mol
Entropy at 298.15 K (vibrations below 60 cm^-1 counted as 60): 342.4 J/(mol K)
Rotational constants (GHz): 5.207, 1.559, 1.214